# Conformers (computed, gas phase, atoms numbered as in the SMILES, hydrogens last, ±0.4 kJ/mol)

## Cn1cc(S[C@@H](F)[C@H]2C[C@@H]2S)cc1S

conformer: shape, ΔE (kJ/mol)
1: C3-C4-S5-C6 79°; C4-S5-C6-F7 -82°; S5-C6-C8-C9 -165°; C9-C10-S11-H24 66°; C12-C13-S14-H26 95°, 0.00
2: C3-C4-S5-C6 -103°; C4-S5-C6-F7 -77°; S5-C6-C8-C9 -162°; C9-C10-S11-H24 72°; C12-C13-S14-H26 96°, 0.53
3: C3-C4-S5-C6 110°; C4-S5-C6-F7 73°; S5-C6-C8-C9 -147°; C9-C10-S11-H24 -145°; C12-C13-S14-H26 -99°, 9.98
4: C3-C4-S5-C6 107°; C4-S5-C6-F7 74°; S5-C6-C8-C9 -148°; C9-C10-S11-H24 74°; C12-C13-S14-H26 -100°, 10.81
5: C3-C4-S5-C6 107°; C4-S5-C6-F7 69°; S5-C6-C8-C9 90°; C9-C10-S11-H24 -143°; C12-C13-S14-H26 -101°, 10.85

## Cn1cc2c(C(C)(C)C)cncc2n1

1: C4-C5-C6-C7 -61°, 0.00
2: C4-C5-C6-C7 0°, 8.00

## Cn1cc2cc3cccc(C(F)F)c3cc2c1Cc1nn[nH]n1

1: C9-C10-C11-F12 121°; C16-C17-C18-C19 -90°; C17-C18-C19-N20 -74°, 0.00
2: C9-C10-C11-F12 -4°; C16-C17-C18-C19 -90°; C17-C18-C19-N20 -79°, 0.83
3: C9-C10-C11-F12 -5°; C16-C17-C18-C19 -84°; C17-C18-C19-N20 98°, 4.42

## Cn1ccc(B(O)OP(C)C)n1

1: C4-C5-B6-O7 -179°; C5-B6-O7-H18 0°; C5-B6-O8-P9 -179°; B6-O8-P9-C10 -51°, 0.00
2: C4-C5-B6-O7 -10°; C5-B6-O7-H18 179°; C5-B6-O8-P9 -15°; B6-O8-P9-C10 -169°, 3.90
3: C4-C5-B6-O7 22°; C5-B6-O7-H18 4°; C5-B6-O8-P9 16°; B6-O8-P9-C10 162°, 12.69

## Cn1ccc(CCC[C@@H]2CC[C@H]3NCCCCC[C@@H]3C2)c1

1: C4-C5-C6-C7 104°; C5-C6-C7-C8 -57°; C6-C7-C8-C9 -58°; C7-C8-C9-C10 -59°; C8 on C9 equatorial; N13 on C12 equatorial; C18 on C19 equatorial, 0.00
2: C4-C5-C6-C7 -64°; C5-C6-C7-C8 -64°; C6-C7-C8-C9 174°; C7-C8-C9-C10 -173°; C8 on C9 equatorial; N13 on C12 equatorial; C18 on C19 equatorial, 2.15
3: C4-C5-C6-C7 -61°; C5-C6-C7-C8 -65°; C6-C7-C8-C9 174°; C7-C8-C9-C10 60°; C8 on C9 equatorial; N13 on C12 equatorial; C18 on C19 equatorial, 5.51
4: C4-C5-C6-C7 130°; C5-C6-C7-C8 -62°; C6-C7-C8-C9 177°; C7-C8-C9-C10 -169°; C8 on C9 equatorial; N13 on C12 equatorial; C18 on C19 equatorial, 5.83
5: C4-C5-C6-C7 68°; C5-C6-C7-C8 -176°; C6-C7-C8-C9 -61°; C7-C8-C9-C10 -141°; C8 on C9 equatorial; N13 on C12 equatorial; C18 on C19 equatorial, 12.37

## Cn1ccc(CCC[C@@H]2CC[C@H]3NCCCCC[C@H]3C2)c1

1: C4-C5-C6-C7 70°; C5-C6-C7-C8 -176°; C6-C7-C8-C9 -174°; C7-C8-C9-C10 -60°; C8 on C9 equatorial; N13 on C12 equatorial; C18 on C19 axial, 0.00
2: C4-C5-C6-C7 78°; C5-C6-C7-C8 -178°; C6-C7-C8-C9 -180°; C7-C8-C9-C10 -171°; C8 on C9 equatorial; N13 on C12 equatorial; C18 on C19 axial, 0.41
3: C4-C5-C6-C7 64°; C5-C6-C7-C8 57°; C6-C7-C8-C9 56°; C7-C8-C9-C10 -177°; C8 on C9 equatorial; N13 on C12 equatorial; C18 on C19 axial, 1.44
4: C4-C5-C6-C7 127°; C5-C6-C7-C8 -63°; C6-C7-C8-C9 -179°; C7-C8-C9-C10 -63°; C8 on C9 equatorial; N13 on C12 equatorial; C18 on C19 axial, 1.97
5: C4-C5-C6-C7 -151°; C5-C6-C7-C8 67°; C6-C7-C8-C9 -180°; C7-C8-C9-C10 -171°; C8 on C9 equatorial; N13 on C12 equatorial; C18 on C19 axial, 2.03